Computed geometry of C#C[C@H]1C[C@@H]1C(N)=O, C6H7NO (isolated molecules, Å, at the energy minimum)

Rotational constants (GHz): 4.859, 1.168, 1.071

15
C#C[C@H]1C[C@@H]1C(N)=O
C -0.438 -0.194 0.981
C 0.800 0.642 1.090
H 0.930 -0.656 -0.706
H -0.387 -3.703 2.168
H -1.374 0.339 1.067
H 0.340 0.075 -2.827
C -0.424 -1.556 1.441
H -0.534 1.530 -3.149
N -0.058 0.933 -2.498
C -0.401 -2.700 1.823
O -0.885 2.108 -0.753
C 0.366 0.152 -0.262
H 1.673 0.182 1.523
C -0.257 1.153 -1.172
H 0.650 1.695 1.276